Calculated reaction enthalpies from bond strengths (gas phase, 298.15 K, bond dissociation enthalpies in kcal/mol, ±0.5 kcal/mol)

COC(C)(O)C(C)C + OO -> CC(C)O + COC(C)(O)O: ΔH -63.2 kcal/mol
  broken: C-C in COC(C)(O)C(C)C 85.1, O-O in OO 50.1
  formed: C-O in CC(C)O 95.4, C-O in COC(C)(O)O 103.0